Computed bonds broken and formed (isolated molecules, 298.15 K, bond dissociation enthalpies in kJ/mol, ±2 kJ/mol):

Nc1cc(=O)cco1 + bromine (BrBr) -> O=c1ccoc(Br)c1 + NBr
Broken: C-N in Nc1cc(=O)cco1 459.0, Br-Br in bromine (BrBr) 192.5
Formed: C-Br in O=c1ccoc(Br)c1 332.8, N-Br in NBr 217.8
ΔH = 651.5 - 550.6 = 100.9 kJ/mol

CN1C=CNC=C1 + ammonia (N) -> NN1C=CNC=C1 + methane (C)
Broken: N-C in CN1C=CNC=C1 193.3, N-H in ammonia (N) 448.6
Formed: N-N in NN1C=CNC=C1 125.2, C-H in methane (C) 438.0
ΔH = 641.9 - 563.2 = 78.7 kJ/mol

O=C(O)C=CC1CCC1 + chlorine (ClCl) -> O=C(O)Cl + ClC=CC1CCC1
Broken: C-C in O=C(O)C=CC1CCC1 442.6, Cl-Cl in chlorine (ClCl) 242.0
Formed: C-Cl in O=C(O)Cl 352.0, C-Cl in ClC=CC1CCC1 399.8
ΔH = 684.6 - 751.8 = -67.2 kJ/mol

CC(=O)OCC=CCS + hydrogen chloride (Cl) -> CC(=O)OCCl + C=CCS
Broken: C-C in CC(=O)OCC=CCS 421.6, Cl-H in hydrogen chloride (Cl) 431.1
Formed: C-Cl in CC(=O)OCCl 338.4, C-H in C=CCS 466.2
ΔH = 852.7 - 804.6 = 48.1 kJ/mol

[N-]=[N+]=NC(=O)CCN + methane (C) -> methylamine (CN) + CCC(=O)N=[N+]=[N-]
Broken: N-C in [N-]=[N+]=NC(=O)CCN 363.5, C-H in methane (C) 438.0
Formed: N-C in methylamine (CN) 352.4, C-H in CCC(=O)N=[N+]=[N-] 426.3
ΔH = 801.5 - 778.7 = 22.8 kJ/mol

COCCN(C)[N+](=O)[O-] + hydrogen peroxide (OO) -> water (O) + COC(O)CN(C)[N+](=O)[O-]
Broken: H-C in COCCN(C)[N+](=O)[O-] 396.6, O-O in hydrogen peroxide (OO) 209.5
Formed: H-O in water (O) 496.4, C-O in COC(O)CN(C)[N+](=O)[O-] 411.3
ΔH = 606.1 - 907.7 = -301.6 kJ/mol